**Reaction thermochemistry (computed, gas phase, 298.15 K, ±4 kJ/mol)**

reaction	type	reaction enthalpy (kJ/mol)	Gibbs energy of reaction (kJ/mol)
NCCOC(=O)c1cccc(C=O)c1 + chlorine, ClCl = NCCOC(=O)c1cc(C=O)ccc1Cl + hydrogen chloride, Cl	chlorination of the aromatic ring	-102	-99
NCCOC(=O)c1cccc(C=O)c1 + nitric acid, O[N+](=O)[O-] = NCCOC(=O)c1cccc(C=O)c1[N+](=O)[O-] + water, O	nitration of the aromatic ring with nitric acid	-89	-81
NCCOC(=O)c1cccc(C=O)c1 + hydrogen peroxide, OO = NCCOC(=O)c1cccc(C(=O)O)c1 + water, O	oxidation of the C(=O)-H group with hydrogen peroxide	-365	-359
NCCOC(=O)c1cccc(C=O)c1 + chlorine, ClCl = NC(Cl)COC(=O)c1cccc(C=O)c1 + hydrogen chloride, Cl	chlorination of a saturated carbon	-143	-139
NCCOC(=O)c1cccc(C=O)c1 + methane, C = ethylamine, CCN + COC(=O)c1cccc(C=O)c1	exchange of groups with methane	24	14
NCCOC(=O)c1cccc(C=O)c1 + chlorine, ClCl = NCC(Cl)OC(=O)c1cccc(C=O)c1 + hydrogen chloride, Cl	chlorination of a saturated carbon	-127	-123
NCCOC(=O)c1cccc(C=O)c1 + methanol, CO = COC(O)c1cccc(C(=O)OCCN)c1	addition of methanol to the carbonyl group	-34	20
NCCOC(=O)c1cccc(C=O)c1 + methane, C = CCOC(=O)c1cccc(C=O)c1 + methylamine, CN	exchange of groups with methane	19	10